# Heats of reaction, calculated (gas phase, 298.15 K, from a machine-learned potential, ±3 kJ/mol)

| reaction | type | reaction enthalpy (kJ/mol) |
| --- | --- | --- |
| N#CCNC(=O)CCl + methane (C) ⇌ acetonitrile (CC#N) + CNC(=O)CCl | exchange of groups with methane | -8.7 |
| N#CCNC(=O)CCl + chlorine (ClCl) ⇌ N#CC(Cl)NC(=O)CCl + hydrogen chloride (Cl) | chlorination of a saturated carbon | -103.1 |
| N#CCNC(=O)CCl + methane (C) ⇌ chloroethane (CCCl) + N#CCNC=O | exchange of groups with methane | 28.5 |
| N#CCNC(=O)CCl + chlorine (ClCl) ⇌ N#CCNC(=O)C(Cl)Cl + hydrogen chloride (Cl) | chlorination of a saturated carbon | -95.2 |
| N#CCNC(=O)CCl + water (O) ⇌ N#CCN + O=C(O)CCl | hydrolysis of the C(=O)-N bond | 27.5 |
| N#CCNC(=O)CCl + water (O) ⇌ N#CCNC(=O)CO + hydrogen chloride (Cl) | exchange of chlorine for hydroxyl | 15.8 |
| N#CCNC(=O)CCl + water (O) ⇌ NC(=O)CNC(=O)CCl | addition of water to the C≡N bond | -96.8 |
| N#CCNC(=O)CO + water (O) ⇌ NC(=O)CNC(=O)CO | addition of water to the C≡N bond | -95.9 |
| N#CCNC(=O)CO + chlorine (ClCl) ⇌ N#CC(Cl)NC(=O)CO + hydrogen chloride (Cl) | chlorination of a saturated carbon | -105.2 |
| N#CCNC(=O)CO + water (O) ⇌ N#CCN + O=C(O)CO | hydrolysis of the C(=O)-N bond | 15.4 |
| N#CCNC(=O)CO + chlorine (ClCl) ⇌ N#CCNC(=O)C(O)Cl + hydrogen chloride (Cl) | chlorination of a saturated carbon | -130.1 |
| N#CCNC(=O)CO + methane (C) ⇌ CC(=O)NCC#N + methanol (CO) | exchange of groups with methane | 24.0 |
| N#CCNC(=O)CO + methane (C) ⇌ hydrogen cyanide (C#N) + CCNC(=O)CO | exchange of groups with methane | 17.8 |
| N#CCNC(=O)CO ⇌ N#CCNC(=O)C=O + hydrogen ([H][H]) | loss of hydrogen from the alcohol | 90.3 |
| N#Cc1ccc(CC(=O)NCB(O)O)cc1 + chlorine (ClCl) ⇌ N#Cc1ccc(CC(=O)NCB(O)O)cc1Cl + hydrogen chloride (Cl) | chlorination of the aromatic ring | -110.4 |
| N#Cc1ccc(CC(=O)NCB(O)O)cc1 + chlorine (ClCl) ⇌ N#Cc1ccc(CC(=O)NCB(O)O)c(Cl)c1 + hydrogen chloride (Cl) | chlorination of the aromatic ring | -116.7 |
| N#Cc1ccc(CC(=O)NCB(O)O)cc1 + water (O) ⇌ N#Cc1ccc(CC(=O)O)cc1 + NCB(O)O | hydrolysis of the C(=O)-N bond | 40.4 |
| N#Cc1ccc(CC(=O)NCB(O)O)cc1 + chlorine (ClCl) ⇌ N#Cc1ccc(C(Cl)C(=O)NCB(O)O)cc1 + hydrogen chloride (Cl) | chlorination of a saturated carbon | -101.9 |
| N#Cc1ccc(CC(=O)NCB(O)O)cc1 + nitric acid (O[N+](=O)[O-]) ⇌ N#Cc1ccc(CC(=O)NCB(O)O)c([N+](=O)[O-])c1 + water (O) | nitration of the aromatic ring with nitric acid | -101.0 |
| N#Cc1ccc(CC(=O)NCB(O)O)cc1 + nitric acid (O[N+](=O)[O-]) ⇌ N#Cc1ccc(CC(=O)NCB(O)O)cc1[N+](=O)[O-] + water (O) | nitration of the aromatic ring with nitric acid | -95.7 |
| N#Cc1ccc(CC(=O)NCB(O)O)cc1 + water (O) ⇌ NC(=O)c1ccc(CC(=O)NCB(O)O)cc1 | addition of water to the C≡N bond | -70.6 |
| N#Cc1ccc(CC(=O)NCB(O)O)cc1 + methane (C) ⇌ hydrogen cyanide (C#N) + Cc1ccc(CC(=O)NCB(O)O)cc1 | exchange of groups with methane | 39.3 |